**Computed electron affinities of radicals (isolated molecules, 298.15 K, from a machine-learned potential, ±0.02 eV)**

radical	anion	electron affinity (eV)
CC1CCCC(C[O])O1	CC1CCCC(C[O-])O1	1.928